# Computed bonds broken and formed (gas phase, 298.15 K, bond dissociation enthalpies in kJ/mol, from a machine-learned potential, ±2 kJ/mol)

CSc1cscn1 + Cl → Clc1cscn1 + CS; broken C-S in CSc1cscn1 369.1, Cl-H in Cl 431.1; formed C-Cl in Clc1cscn1 405.0, S-H in CS 360.3; ΔH 800.2 - 765.3 = 34.9 kJ/mol

CSc1nc(C(F)(F)F)cs1 + F → Fc1nc(C(F)(F)F)cs1 + CS; broken C-S in CSc1nc(C(F)(F)F)cs1 370.5, F-H in F 570.3; formed C-F in Fc1nc(C(F)(F)F)cs1 516.2, S-H in CS 360.3; ΔH 940.8 - 876.5 = 64.3 kJ/mol